# Electron affinities of radicals, computed (isolated molecules, 298.15 K, ±0.4 kcal/mol)

radical         anion            electron affinity (kcal/mol)
CC(C)(C)C=N[O]  CC(C)(C)C=N[O-]  34.2